Conformers, computed (gas phase, atoms numbered as in the SMILES, hydrogens last, machine-learned potential, ±0.1 kcal/mol)

**C[P@](CN)[C@H]1CC[C@@H]2SN[C@@H](S(N)(=O)=O)[C@H]12**

conformer	shape	relative energy (kcal/mol)
1	C1-P2-C3-N4 -169°; P2-C3-N4-H22 -70°; C1-P2-C5-C6 -68°; N10-C11-S12-N13 18°; C11-S12-N13-H32 63°	0.00
2	C1-P2-C3-N4 -55°; P2-C3-N4-H22 170°; C1-P2-C5-C6 167°; N10-C11-S12-N13 -68°; C11-S12-N13-H32 -129°	1.03
3	C1-P2-C3-N4 -168°; P2-C3-N4-H22 -176°; C1-P2-C5-C6 -76°; N10-C11-S12-N13 -57°; C11-S12-N13-H32 -147°	1.92
4	C1-P2-C3-N4 175°; P2-C3-N4-H22 -59°; C1-P2-C5-C6 172°; N10-C11-S12-N13 -62°; C11-S12-N13-H32 -137°	3.47
5	C1-P2-C3-N4 -170°; P2-C3-N4-H22 -172°; C1-P2-C5-C6 -67°; N10-C11-S12-N13 -159°; C11-S12-N13-H32 -132°	4.90

**C[P@](CN)[C@H]1CC[C@@H]2SN[C@@H](S(N)(=O)=O)[C@@H]12**

conformer	shape	relative energy (kcal/mol)
1	C1-P2-C3-N4 83°; P2-C3-N4-H22 70°; C1-P2-C5-C6 65°; N10-C11-S12-N13 -153°; C11-S12-N13-H32 133°; hydrogen bond N10-H···O14 2.25 Å	0.00
2	C1-P2-C3-N4 167°; P2-C3-N4-H22 64°; C1-P2-C5-C6 156°; N10-C11-S12-N13 91°; C11-S12-N13-H32 96°; hydrogen bond N10-H···O15 2.14 Å	2.38
3	C1-P2-C3-N4 71°; P2-C3-N4-H22 -176°; C1-P2-C5-C6 156°; N10-C11-S12-N13 -150°; C11-S12-N13-H32 125°; hydrogen bond N10-H···O14 2.20 Å	2.69
4	C1-P2-C3-N4 -50°; P2-C3-N4-H22 -58°; C1-P2-C5-C6 156°; N10-C11-S12-N13 -151°; C11-S12-N13-H32 -105°; hydrogen bond N10-H···O14 2.20 Å	2.77
5	C1-P2-C3-N4 -52°; P2-C3-N4-H22 166°; C1-P2-C5-C6 156°; N10-C11-S12-N13 -40°; C11-S12-N13-H32 -111°	4.30